Relaxed molecules: calculated positions (Å); atoms in the order of the SMILES, hydrogens last

C=C/C=C\[C@@H](F)OC=C

Positions:
C1 -3.286 1.239 -0.415
C2 -2.024 0.796 -0.362
C3 -0.883 1.697 -0.362
C4 0.412 1.359 -0.311
C5 0.934 -0.032 -0.258
F6 1.673 -0.272 -1.407
O7 1.764 -0.140 0.848
C8 2.141 -1.404 1.215
C9 2.001 -2.524 0.512
H10 -4.122 0.558 -0.414
H11 -3.503 2.298 -0.462
H12 -1.846 -0.271 -0.317
H13 -1.125 2.754 -0.405
H14 1.176 2.124 -0.311
H15 0.165 -0.801 -0.223
H16 2.590 -1.382 2.196
H17 2.329 -3.448 0.960
H18 1.604 -2.550 -0.489

C5 [C@@H]: H15, F6, O7 clockwise seen from C4
C3=C4 Z: C2 and C5 on the same side

COC[C@@H](C=O)/C=C\[Si](C)(C)C

Positions:
C1 -1.719 0.699 3.468
O2 -1.027 0.502 2.256
C3 0.263 1.066 2.302
C4 0.929 0.797 0.967
C5 2.234 1.550 0.842
O6 2.749 2.175 1.738
C7 1.214 -0.665 0.752
C8 0.860 -1.386 -0.320
Si9 -0.162 -0.835 -1.792
C10 0.642 0.604 -2.680
C11 -0.252 -2.289 -2.959
C12 -1.882 -0.372 -1.228
H13 -1.837 1.765 3.686
H14 -1.192 0.227 4.303
H15 -2.699 0.244 3.358
H16 0.851 0.626 3.115
H17 0.207 2.145 2.485
H18 0.276 1.160 0.168
H19 2.718 1.474 -0.148
H20 1.779 -1.129 1.558
H21 1.172 -2.428 -0.306
H22 0.670 1.509 -2.072
H23 1.667 0.361 -2.964
H24 0.090 0.839 -3.591
H25 -0.688 -3.159 -2.466
H26 0.739 -2.570 -3.320
H27 -0.869 -2.056 -3.828
H28 -2.392 -1.246 -0.822
H29 -2.476 0.011 -2.059
H30 -1.864 0.381 -0.440

C4 [C@@H]: H18, C5, C7 clockwise seen from C3
C7=C8 Z: C4 and Si9 on the same side

C#CCC(=O)[C@@H](O)c1ccc([N+](=O)[O-])cc1

Positions:
C1 -2.644 -1.751 -2.305
C2 -2.479 -1.514 -1.136
C3 -2.300 -1.203 0.279
C4 -2.304 0.288 0.559
O5 -3.006 0.768 1.419
C6 -1.376 1.201 -0.246
O7 -1.569 2.525 0.157
C8 0.060 0.762 -0.050
C9 0.772 1.214 1.061
C10 2.074 0.787 1.281
C11 2.644 -0.094 0.373
N12 4.020 -0.553 0.602
O13 4.507 -1.313 -0.222
O14 4.592 -0.150 1.603
C15 1.965 -0.552 -0.743
C16 0.662 -0.115 -0.949
H17 -2.796 -1.973 -3.332
H18 -3.092 -1.648 0.877
H19 -1.344 -1.606 0.623
H20 -1.637 1.080 -1.302
H21 -2.269 2.501 0.825
H22 0.308 1.914 1.739
H23 2.646 1.122 2.131
H24 2.453 -1.227 -1.427
H25 0.113 -0.460 -1.815

C6 [C@@H]: H20, O7, C8 clockwise seen from C4